# Computed bonds broken and formed (gas phase, 298.15 K, bond dissociation enthalpies in kJ/mol, from a machine-learned potential, ±3 kJ/mol)

C#CCC(C=O)c1ccc(F)cc1 + ClCl → Cl + C#CCC(C=O)c1ccc(F)c(Cl)c1: ΔH -106.8 kJ/mol
  broken: H-C in C#CCC(C=O)c1ccc(F)cc1 482.7, Cl-Cl in ClCl 242.0
  formed: H-Cl in Cl 431.1, C-Cl in C#CCC(C=O)c1ccc(F)c(Cl)c1 400.4